Calculated positions (Å), a molecule relaxed and distorted. Atoms in the order of the SMILES, hydrogens last

NCSCC1CC1

Relaxed:
Positions:
N1 1.026 -0.717 -2.093
C2 1.914 -0.533 -0.970
S3 1.906 1.081 -0.117
C4 0.546 0.852 1.056
C5 -0.827 0.741 0.452
C6 -1.409 -0.616 0.162
C7 -1.940 0.202 1.306
H8 1.238 -0.042 -2.816
H9 0.071 -0.550 -1.807
H10 1.713 -1.294 -0.218
H11 2.941 -0.663 -1.306
H12 0.602 1.724 1.709
H13 0.757 -0.027 1.671
H14 -1.087 1.534 -0.235
H15 -2.040 -0.733 -0.707
H16 -0.807 -1.481 0.403
H17 -2.919 0.641 1.203
H18 -1.686 -0.118 2.306

3.214 eV higher:
Positions:
N1 1.136 -0.734 -2.105
C2 1.978 -0.560 -1.059
S3 1.883 1.071 -0.002
C4 0.565 0.796 0.996
C5 -0.895 0.784 0.405
C6 -1.418 -0.651 0.224
C7 -2.019 0.203 1.346
H8 1.249 0.036 -2.772
H9 0.002 -0.556 -1.797
H10 1.714 -1.359 -0.302
H11 2.880 -0.632 -1.166
H12 0.648 1.703 1.689
H13 0.794 0.087 1.614
H14 -1.273 1.577 -0.206
H15 -2.097 -0.661 -0.688
H16 -0.828 -1.455 0.369
H17 -2.871 0.575 1.162
H18 -1.681 -0.084 2.379